A distorted molecule, calculated positions (Å) and forces (eV/Å, ±0.009). Atoms in the order of the SMILES, hydrogens last

COc1ccc([C@H]2C[C@H]2Br)cc1

Energy above the relaxed shape: 4.979 eV

{"atoms": ["C", "O", "C", "C", "C", "C", "C", "C", "C", "Br", "C", "C", "H", "H", "H", "H", "H", "H", "H", "H", "H", "H", "H"],
 "positions": [[1.384, -3.393, -1.784], [2.026, -2.387, -0.842], [1.296, -1.274, -0.487], [1.955, -0.298, 0.355], [1.027, 0.756, 0.536], [-0.204, 1.019, 0.226], [-0.835, 2.208, 0.534], [-2.459, 2.203, 0.685], [-1.443, 2.323, 1.909], [-1.429, 0.888, 3.271], [-0.749, 0.023, -0.817], [0.006, -1.115, -1.135], [0.643, -3.706, -1.35], [2.253, -4.08, -1.732], [1.201, -2.864, -2.721], [2.873, -0.538, 0.721], [1.515, 1.379, 1.375], [-0.52, 3.261, 0.155], [-2.77, 3.012, 0.465], [-2.893, 1.28, 0.724], [-1.386, 3.409, 2.443], [-1.721, 0.147, -1.111], [-0.506, -1.752, -1.709]],
 "forces": [[9.932, 4.838, -2.301], [-0.839, -0.164, -0.235], [0.979, -0.698, -1.428], [-6.845, -1.959, -4.338], [7.444, 0.981, 5.801], [-2.282, -4.828, -6.435], [-3.801, 4.027, 1.515], [9.004, -7.682, 4.738], [-1.123, 2.922, 0.723], [0.136, 0.876, -1.069], [3.624, 0.994, 3.441], [1.419, 4.567, 3.891], [-8.087, -3.612, 4.23], [-1.056, -0.028, -0.952], [0.112, -0.563, -0.044], [2.292, 0.119, 1.246], [-1.086, 0.084, -1.35], [-0.085, -2.201, 0.511], [-4.964, 9.759, -2.981], [-1.437, -1.86, -0.529], [-0.141, -2.949, -1.215], [-2.186, 0.245, -1.063], [-1.013, -2.866, -2.154]]}

Bond to hydrogen, length, relaxed length, force on H away from its neighbour:
C1–H13 0.914 1.091 9.802
C1–H14 1.109 1.085 -0.855
C1–H15 1.091 1.091 -0.254
C4–H16 1.017 1.081 2.489
C5–H17 1.153 1.082 -1.396
C7–H18 1.163 1.083 -2.183
C8–H19 0.894 1.080 11.289
C8–H20 1.021 1.080 2.273
C9–H21 1.212 1.077 -3.186
C11–H22 1.023 1.082 2.412
C12–H23 0.999 1.078 3.585